Computed bonds broken and formed (isolated molecules, 298.15 K, bond dissociation enthalpies in kJ/mol, ±1.9 kJ/mol)

CC(=O)c1ncon1 + hydrogen, [H][H] -> acetaldehyde, CC=O + c1ncon1; broken C-C in CC(=O)c1ncon1 422, H-H in hydrogen, [H][H] 435; formed C-H in acetaldehyde, CC=O 373, C-H in c1ncon1 499; ΔH 857 - 872 = -15 kJ/mol